Computed reaction enthalpies from bond strengths (isolated molecules, 298.15 K, bond dissociation enthalpies in kJ/mol, ±2 kJ/mol)

FCc1cnc[nH]1 + chloromethane (CCl) → Cc1cnc[nH]1 + FCCl: ΔH -3 kJ/mol
  broken: C-C in FCc1cnc[nH]1 469, C-Cl in chloromethane (CCl) 350
  formed: C-C in Cc1cnc[nH]1 467, C-Cl in FCCl 355